Geometry (calculated, gas phase, Å, at the energy minimum)

26
C8H16N2
C 0.365 0.194 -1.136
H 0.859 1.162 -1.053
C -1.750 1.368 -0.881
H -0.508 2.511 1.205
C -0.959 0.248 -0.359
C -0.007 1.609 1.562
C -2.139 0.314 1.861
H -0.175 -2.320 -0.335
H -2.013 0.326 2.943
H -0.201 -0.512 1.459
H 0.583 -2.347 -1.941
N 1.267 -0.820 -0.625
H 1.006 1.593 1.164
H -2.750 1.174 1.584
H 2.540 -0.789 -2.333
N -2.355 2.267 -1.286
H -1.536 -0.656 -0.569
H 0.064 1.675 2.647
H 0.140 0.038 -2.204
C -0.785 0.362 1.167
H 1.480 -2.888 -0.507
H 2.972 0.321 -1.016
H -2.690 -0.590 1.596
C 2.574 -0.667 -1.239
H 3.255 -1.413 -0.833
C 0.759 -2.159 -0.870

Structure: CC(C)[C@@H](C#N)CN(C)C

19
C5H9NO4
H 2.757 1.171 -1.736
H -1.482 -1.558 -0.169
C -1.070 0.005 1.218
O -1.816 -0.669 2.208
C -0.608 -1.046 0.224
H 1.463 0.557 -2.792
O -0.032 0.726 1.798
H -1.611 -0.230 3.039
C 1.450 -0.173 -0.749
N 0.146 -0.494 -0.879
H -0.347 -0.241 -1.716
O -2.404 0.956 -0.558
H 2.819 -0.483 -2.331
H 0.818 0.334 1.523
O 2.038 -0.287 0.325
H 0.013 -1.761 0.760
C 2.152 0.306 -1.989
C -2.000 1.030 0.576
H -2.285 1.858 1.247

Structure: CC(=O)NCC(O)(O)C=O

18
C7H5BrN2O3
C 0.543 -1.286 1.260
H -0.677 0.015 2.317
C -0.510 0.936 -1.671
H 1.010 3.097 1.255
N 0.031 -0.697 2.363
C -0.074 1.699 0.673
O -0.929 1.907 1.497
H 0.274 -2.679 -0.929
C -0.146 0.616 -0.357
H 0.267 -1.108 3.248
C 0.122 -0.725 -0.078
C 0.038 -1.644 -1.121
O 1.054 2.405 0.581
C -0.337 -1.207 -2.378
N -0.616 0.073 -2.655
H -0.420 -1.897 -3.205
Br -0.925 2.732 -2.100
O 1.296 -2.240 1.301

Structure: NC(=O)c1ccnc(Br)c1C(=O)O

18
C7H9ClO
C 1.403 1.274 -0.681
C -1.043 -1.208 0.829
H 1.573 -0.061 1.161
C 0.966 0.245 0.321
Cl -1.974 1.784 -0.570
H 1.347 2.270 -0.237
C 0.379 1.095 -1.813
H -1.451 -0.155 -1.766
C -0.436 -1.765 2.090
H 0.146 2.011 -2.347
H 0.761 0.364 -2.528
C -0.271 -0.205 0.066
H 2.429 1.127 -1.016
C -0.847 0.488 -1.135
O -2.131 -1.570 0.426
H 0.515 -2.250 1.871
H -1.122 -2.483 2.526
H -0.242 -0.962 2.802

Structure: CC(=O)C1=CCC[C@@H]1Cl

22
C8H11NOSi
H -2.411 2.266 2.119
H 0.745 -2.612 0.246
C 1.613 0.624 -0.159
C 1.348 0.015 -2.784
C 0.618 -1.579 0.574
H 1.253 -0.206 -3.840
C 0.951 -0.921 -1.839
Si -1.187 -1.282 0.974
H -2.015 -1.359 -0.248
C -2.462 1.382 1.488
C 1.981 1.491 -1.180
H -3.406 0.856 1.645
C -1.306 0.464 1.772
H 1.185 -1.443 1.496
H 0.545 -1.872 -2.159
N 1.857 1.212 -2.480
H -2.432 1.671 0.436
H 1.733 0.918 0.875
H -1.693 -2.251 1.968
H 2.397 2.461 -0.941
O -0.400 0.788 2.521
C 1.083 -0.624 -0.483

Structure: CC(=O)[SiH2]Cc1ccncc1